Computed geometry (gas phase, Å, at the energy minimum):

COC(=O)/C=C(/C)c1ccncc1, C10H11NO2

Rotational constants (GHz): 1.362, 0.511, 0.418

24
C10H11NO2
H 0.718 -4.032 -1.041
H 0.889 0.760 -1.895
H -3.326 0.629 -0.471
O 0.155 2.237 2.228
N 1.694 -2.509 -2.014
C 0.725 -2.964 -1.218
C -1.028 1.015 0.662
H -1.841 1.646 0.995
H 2.166 2.746 2.301
C 0.258 1.212 1.359
C -1.244 0.111 -0.303
H 1.113 3.330 3.621
O 1.269 0.570 1.215
C 0.807 -0.298 -1.689
H -2.955 -1.078 -0.774
C 1.718 -1.192 -2.235
H -2.558 0.120 -1.988
C -0.199 -0.783 -0.861
C -0.241 -2.155 -0.633
H 2.509 -0.833 -2.880
C 1.349 2.495 2.973
H -0.999 -2.590 0.004
H 1.626 1.620 3.555
C -2.605 -0.054 -0.913

COC(=O)/C=C(\C)c1ccncc1, C10H11NO2

Rotational constants (GHz): 2.169, 0.359, 0.316

24
C10H11NO2
H -0.981 0.709 -0.939
H 3.051 2.362 2.898
C 0.357 -0.368 0.271
N 1.131 3.073 2.736
C -0.512 -0.246 -0.749
H -1.451 -2.142 -4.114
C -2.283 -1.769 -3.522
C -0.379 1.753 1.410
H 1.133 -1.764 1.685
H -0.842 3.573 2.447
C 0.615 0.817 1.123
H 2.155 -1.518 0.278
C -0.076 2.846 2.210
C -0.902 -1.309 -1.695
H -1.386 1.621 1.040
O -1.821 -0.824 -2.553
H 2.688 0.353 1.519
O -0.499 -2.447 -1.745
C 1.118 -1.616 0.606
H -2.985 -1.226 -4.144
C 2.077 2.171 2.467
C 1.871 1.039 1.688
H 0.695 -2.482 0.113
H -2.772 -2.606 -3.030

CO/C(C)=C\C(C)(C)C, C8H16O

Rotational constants (GHz): 2.590, 1.031, 0.898

25
C8H16O
H -2.393 0.215 -2.082
C 0.174 2.810 -0.770
H 0.042 0.444 2.107
H -0.688 3.363 -1.143
H 2.534 -1.039 1.010
C -0.600 -0.599 -0.376
C -1.876 1.092 -1.703
H 1.095 -3.045 1.319
H -0.607 -3.019 0.850
H 1.882 0.453 0.321
O -0.210 1.680 -0.006
C -0.852 0.676 -0.693
H -1.202 -1.339 -0.889
H -0.960 -0.995 2.318
H 2.107 -0.971 -0.704
H -2.609 1.763 -1.252
C 1.819 -0.633 0.292
C 0.384 -2.637 0.600
H 0.652 -3.008 -0.391
H -1.428 1.612 -2.550
C 0.035 -0.642 2.046
H 0.807 2.517 -1.611
C 0.405 -1.109 0.635
H 0.741 3.449 -0.100
H 0.748 -1.039 2.772

CO/C(C)=C/SC, C5H10OS

Rotational constants (GHz): 3.812, 1.192, 1.001

17
C5H10OS
C -1.528 1.471 -0.169
H 1.178 -0.734 -0.470
H 2.693 2.348 0.296
C 0.150 -0.400 -0.466
H 2.419 1.045 -0.884
S -1.045 -1.588 -0.951
H -1.654 2.151 -1.012
H -1.652 2.051 0.744
O 0.764 1.839 0.079
H -1.146 -2.356 1.336
H 2.313 0.704 0.860
H -2.285 0.696 -0.224
C 2.124 1.449 0.086
C -0.159 0.881 -0.194
H -1.500 -3.630 0.149
H 0.177 -3.138 0.436
C -0.852 -2.789 0.383

CO/C=C(\C)B(O)O, C4H9BO3

Rotational constants (GHz): 3.751, 1.113, 0.868

17
C4H9BO3
B -0.340 -0.869 -1.707
H 2.559 1.303 1.609
H -2.196 -0.643 -2.277
C -1.815 0.512 0.024
H 1.696 1.274 3.161
H 0.810 -1.859 -2.904
O -1.384 -1.048 -2.579
O 0.579 0.686 1.585
H -2.176 1.213 -0.733
O 0.864 -1.414 -2.056
C 1.846 0.752 2.222
H 2.233 -0.249 2.420
H -2.579 -0.259 0.144
C 0.592 0.033 0.399
H -1.738 1.052 0.964
C -0.494 -0.088 -0.379
H 1.544 -0.398 0.108